**Computed bonds broken and formed (gas phase, 298.15 K, bond dissociation enthalpies in kcal/mol, machine-learned potential, ±0.5 kcal/mol)**

CC1CC(N)C(=O)O1 + hydrogen peroxide, OO → CC1CC(O)C(=O)O1 + hydroxylamine, NO: ΔH -21.9 kcal/mol
  broken: C-N in CC1CC(N)C(=O)O1 81.9, O-O in hydrogen peroxide, OO 50.1
  formed: C-O in CC1CC(O)C(=O)O1 90.3, N-O in hydroxylamine, NO 63.6